**Bond strengths, calculated (isolated molecules, 298.15 K, some bonds left out, ±2 kJ/mol)**

C#CCCC(=NCF)OC

| bond | radicals formed | bond dissociation enthalpy (kJ/mol) |
| --- | --- | --- |
| C-H | [C]#CCCC(=NCF)OC + [H] | 557.8 |
| C-C | [C]#C + [CH2]CC(=NCF)OC | 525.1 |
| C-F | C#CCCC(=N[CH2])OC + [F] | 438.1 |
| C-H | C#CCCC(=NCF)O[CH2] + [H] | 416.1 |
| C-O | C#CCC[C]=NCF + C[O] | 404.6 |
| C-C | C#CC[CH2] + CO[C]=NCF | 402.1 |
| C-H | C#CC[CH]C(=NCF)OC + [H] | 390.0 |
| C-H | C#C[CH]CC(=NCF)OC + [H] | 375.5 |
| C-H | C#CCCC(=N[CH]F)OC + [H] | 369.6 |
| C-N | C#CCCC(=[N])OC + [CH2]F | 355.5 |
| C-O | C#CCCC([O])=NCF + [CH3] | 304.9 |
| C-C | C#C[CH2] + [CH2]C(=NCF)OC | 303.7 |

CC(=O)OC(O)C(=O)CO

| bond | radicals formed | bond dissociation enthalpy (kJ/mol) |
| --- | --- | --- |
| O-H | CC(=O)OC(O)C(=O)C[O] + [H] | 454.5 |
| O-H | CC(=O)OC([O])C(=O)CO + [H] | 443.7 |
| C-H | [CH2]C(=O)OC(O)C(=O)CO + [H] | 413.2 |
| C-C | [CH3] + O=[C]OC(O)C(=O)CO | 399.0 |
| C-O | CC(=O)O[CH]C(=O)CO + [OH] | 378.9 |
| C-O | [CH2]C(=O)C(O)OC(C)=O + [OH] | 370.1 |
| C-H | CC(=O)O[C](O)C(=O)CO + [H] | 360.7 |
| C-C | CC(=O)OC(O)[C]=O + [CH2]O | 350.5 |
| C-C | CC(=O)O[CH]O + O=[C]CO | 341.6 |
| C-H | CC(=O)OC(O)C(=O)[CH]O + [H] | 334.2 |
| C-O | CC([O])=O + O=C([CH]O)CO | 306.4 |

NC(=O)c1ccc(C2CC2)cc1

| bond | radicals formed | bond dissociation enthalpy (kJ/mol) |
| --- | --- | --- |
| C-C | NC(=O)c1cc[c]cc1 + [CH]1CC1 | 473.5 |
| C-H | NC(=O)c1c[c]c(C2CC2)cc1 + [H] | 469.7 |
| C-H | NC(=O)c1[c]cc(C2CC2)cc1 + [H] | 462.5 |
| N-H | [NH]C(=O)c1ccc(C2CC2)cc1 + [H] | 460.4 |
| C-H | NC(=O)c1ccc(C2[CH]C2)cc1 + [H] | 453.2 |
| C-C | N[C]=O + [c]1ccc(C2CC2)cc1 | 423.9 |
| C-N | [NH2] + O=[C]c1ccc(C2CC2)cc1 | 407.9 |
| C-H | NC(=O)c1ccc([C]2CC2)cc1 + [H] | 406.2 |

N#Cc1nc2ccc(O)cc2[nH]1

| bond | radicals formed | bond dissociation enthalpy (kJ/mol) |
| --- | --- | --- |
| C-C | [C]#N + Oc1ccc2n[c][nH]c2c1 | 557.4 |
| C-H | N#Cc1nc2ccc(O)[c]c2[nH]1 + [H] | 481.9 |
| C-H | N#Cc1nc2[c]cc(O)cc2[nH]1 + [H] | 481.9 |
| C-H | N#Cc1nc2c[c]c(O)cc2[nH]1 + [H] | 476.3 |
| C-O | N#Cc1nc2cc[c]cc2[nH]1 + [OH] | 466.9 |
| N-H | N#CC1=Nc2ccc(O)cc2[N]1 + [H] | 397.4 |
| O-H | N#Cc1nc2ccc([O])cc2[nH]1 + [H] | 359.7 |

c1ccc(C2CO2)cc1

| bond | radicals formed | bond dissociation enthalpy (kJ/mol) |
| --- | --- | --- |
| C-H | [c]1ccccc1C1CO1 + [H] | 475.8 |
| C-H | [c]1ccc(C2CO2)cc1 + [H] | 472.7 |
| C-H | [c]1cccc(C2CO2)c1 + [H] | 471.3 |
| C-C | [c]1ccccc1 + [CH]1CO1 | 458.7 |
| C-H | [CH]1OC1c1ccccc1 + [H] | 433.0 |
| C-H | c1ccc([C]2CO2)cc1 + [H] | 406.7 |

C#CC(c1ccccc1)c1ccc(Cl)cc1

| bond | radicals formed | bond dissociation enthalpy (kJ/mol) |
| --- | --- | --- |
| C-H | [C]#CC(c1ccccc1)c1ccc(Cl)cc1 + [H] | 558.0 |
| C-H | C#CC(c1c[c]c(Cl)cc1)c1ccccc1 + [H] | 478.6 |
| C-H | C#CC(c1[c]cc(Cl)cc1)c1ccccc1 + [H] | 473.0 |
| C-H | C#CC(c1cc[c]cc1)c1ccc(Cl)cc1 + [H] | 472.8 |
| C-H | C#CC(c1[c]cccc1)c1ccc(Cl)cc1 + [H] | 472.1 |
| C-H | C#CC(c1c[c]ccc1)c1ccc(Cl)cc1 + [H] | 471.4 |
| C-C | [C]#C + Clc1ccc([CH]c2ccccc2)cc1 | 441.2 |
| C-Cl | C#CC(c1cc[c]cc1)c1ccccc1 + [Cl] | 406.8 |
| C-C | C#C[CH]c1ccccc1 + Clc1cc[c]cc1 | 339.5 |
| C-C | C#C[CH]c1ccc(Cl)cc1 + [c]1ccccc1 | 335.9 |
| C-H | C#C[C](c1ccccc1)c1ccc(Cl)cc1 + [H] | 312.2 |